Conformers of O=COC(=O)C(=O)n1ncnn1, calculated (gas phase, atoms numbered as in the SMILES, hydrogens last, machine-learned potential, ±0.1 kcal/mol):

| conformer | shape | relative energy (kcal/mol) |
| --- | --- | --- |
| 1 | O1-C2-O3-C4 174°; C2-O3-C4-O5 -11°; O3-C4-C6-O7 98°; C4-C6-N8-N9 -179° | 0.00 |
| 2 | O1-C2-O3-C4 8°; C2-O3-C4-O5 -161°; O3-C4-C6-O7 68°; C4-C6-N8-N9 -171° | 0.08 |
| 3 | O1-C2-O3-C4 8°; C2-O3-C4-O5 -161°; O3-C4-C6-O7 69°; C4-C6-N8-N9 14° | 0.35 |
| 4 | O1-C2-O3-C4 -177°; C2-O3-C4-O5 9°; O3-C4-C6-O7 -97°; C4-C6-N8-N9 -1° | 0.40 |